**Calculated reaction thermochemistry (gas phase, 298.15 K, ±0.5 to 1 kcal/mol)**

| reaction | type | reaction enthalpy (kcal/mol) | ΔG (kcal/mol) |
| --- | --- | --- | --- |
| CC(C)C1CC(=O)N(F)C1 + C (methane) -> CC (ethane) + CCC1CC(=O)N(F)C1 | exchange of groups with methane | 4.5 | 3.3 |
| CC(C)C1CC(=O)N(F)C1 + ClCl (chlorine) -> CC(CCl)C1CC(=O)N(F)C1 + Cl (hydrogen chloride) | chlorination of a saturated carbon | -28.1 | -27.5 |
| CC(C)C1CC(=O)N(F)C1 + C (methane) -> CC1CC(=O)N(F)C1 + CCC (propane) | exchange of groups with methane | 4.7 | 2.7 |
| CC(C)C1CC(=O)N(F)C1 + ClCl (chlorine) -> CC(C)C1CN(F)C(=O)C1Cl + Cl (hydrogen chloride) | chlorination of a saturated carbon | -25.3 | -24.5 |
| FC(F)(F)C=CCl + O (water) -> OC(CCl)C(F)(F)F | addition of water to the C=C bond | -11.7 | -0.2 |
| FC(F)(F)C=CCl + Br (hydrogen bromide) -> FC(F)(F)C(Br)CCl | addition of hydrogen bromide to the C=C bond | -14.4 | -3.4 |
| FC(F)(F)C=CCl + C (methane) -> C=CCl (vinyl chloride) + CC(F)(F)F | exchange of groups with methane | -1.8 | -2.8 |
| FC(F)(F)C=CCl + [H][H] (hydrogen) -> FC(F)(F)CCCl | hydrogenation of the C=C bond | -33.4 | -24.7 |
| FC(F)(F)C=CCl + Cl (hydrogen chloride) -> FC(F)(F)C(Cl)CCl | addition of hydrogen chloride to the C=C bond | -12.6 | -1.6 |
| FC(F)(F)C=CCl + O (water) -> OC(Cl)CC(F)(F)F | addition of water to the C=C bond | -15.2 | -3.6 |
| FC(F)(F)C=CCl + C (methane) -> CC=CCl + FC(F)F (fluoroform) | exchange of groups with methane | 3.5 | 1.8 |
| FC(F)(F)C=CCl + BrBr (bromine) -> FC(F)(F)C(Br)C(Cl)Br | addition of bromine to the C=C bond | -18.9 | -7.0 |
| C=Cc1cocc1CO + Br (hydrogen bromide) -> OCc1cocc1CCBr | addition of hydrogen bromide to the C=C bond | -15.3 | -4.7 |
| C=Cc1cocc1CO + C (methane) -> C=C (ethylene) + Cc1cocc1CO | exchange of groups with methane | 6.9 | 5.2 |
| C=Cc1cocc1CO + O (water) -> CC(O)c1cocc1CO | addition of water to the C=C bond | -11.2 | 0.3 |
| C=Cc1cocc1CO + [H][H] (hydrogen) -> CCc1cocc1CO | hydrogenation of the C=C bond | -27.8 | -19.7 |
| C=Cc1cocc1CO + ClCl (chlorine) -> C=Cc1cocc1C(O)Cl + Cl (hydrogen chloride) | chlorination of a saturated carbon | -31.9 | -31.3 |
| C=Cc1cocc1CO -> C=Cc1cocc1C=O + [H][H] (hydrogen) | loss of hydrogen from the alcohol | 15.7 | 7.1 |
| C=Cc1cocc1CO + ClCl (chlorine) -> C=Cc1coc(Cl)c1CO + Cl (hydrogen chloride) | chlorination of the aromatic ring | -27.1 | -26.7 |
| C=Cc1cocc1CO + BrBr (bromine) -> OCc1cocc1C(Br)CBr | addition of bromine to the C=C bond | -27.4 | -16.0 |
| O=[N+]([O-])c1cccc2ccc(C3CC3)cc12 + [H][H] (hydrogen) -> CC(C)c1ccc2cccc([N+](=O)[O-])c2c1 | opening of the three-membered ring with hydrogen | -36.6 | -28.7 |
| O=[N+]([O-])c1cccc2ccc(C3CC3)cc12 + O[N+](=O)[O-] (nitric acid) -> O=[N+]([O-])c1cc(C2CC2)cc2c([N+](=O)[O-])cccc12 + O (water) | nitration of the aromatic ring with nitric acid | -25.7 | -24.2 |
| O=[N+]([O-])c1cccc2ccc(C3CC3)cc12 + ClCl (chlorine) -> O=[N+]([O-])c1cccc2ccc(C3CC3Cl)cc12 + Cl (hydrogen chloride) | chlorination of a saturated carbon | -27.6 | -27.0 |
| O=[N+]([O-])c1cccc2ccc(C3CC3)cc12 + O[N+](=O)[O-] (nitric acid) -> O=[N+]([O-])c1cc2cccc([N+](=O)[O-])c2cc1C1CC1 + O (water) | nitration of the aromatic ring with nitric acid | -26.1 | -24.6 |
| O=[N+]([O-])c1cccc2ccc(C3CC3)cc12 + ClCl (chlorine) -> O=[N+]([O-])c1cccc2ccc(C3CC3)c(Cl)c12 + Cl (hydrogen chloride) | chlorination of the aromatic ring | -21.4 | -20.8 |
| O=[N+]([O-])c1cccc2ccc(C3CC3)cc12 + ClCl (chlorine) -> O=[N+]([O-])c1cccc2c(Cl)cc(C3CC3)cc12 + Cl (hydrogen chloride) | chlorination of the aromatic ring | -28.6 | -28.1 |
| O=[N+]([O-])c1cccc2ccc(C3CC3)cc12 + [H][H] (hydrogen) -> CCCc1ccc2cccc([N+](=O)[O-])c2c1 | opening of the three-membered ring with hydrogen | -35.7 | -27.9 |
| O=[N+]([O-])c1cccc2ccc(C3CC3)cc12 + ClCl (chlorine) -> O=[N+]([O-])c1cccc2ccc(C3(Cl)CC3)cc12 + Cl (hydrogen chloride) | chlorination of a saturated carbon | -28.0 | -27.3 |
| COC(=O)c1cccc([SiH3])c1 + O (water) -> CO (methanol) + O=C(O)c1cccc([SiH3])c1 | hydrolysis of the C(=O)-O bond | 5.0 | 3.8 |
| COC(=O)c1cccc([SiH3])c1 + ClCl (chlorine) -> O=C(OCCl)c1cccc([SiH3])c1 + Cl (hydrogen chloride) | chlorination of a saturated carbon | -26.7 | -26.3 |
| COC(=O)c1cccc([SiH3])c1 + O[N+](=O)[O-] (nitric acid) -> COC(=O)c1cc([SiH3])cc([N+](=O)[O-])c1 + O (water) | nitration of the aromatic ring with nitric acid | -29.4 | -27.9 |
| COC(=O)c1cccc([SiH3])c1 + C (methane) -> COC=O (methyl formate) + Cc1cccc([SiH3])c1 | exchange of groups with methane | 9.7 | 6.9 |
| COC(=O)c1cccc([SiH3])c1 + ClCl (chlorine) -> COC(=O)c1ccc(Cl)c([SiH3])c1 + Cl (hydrogen chloride) | chlorination of the aromatic ring | -30.7 | -29.5 |
| COC(=O)c1cccc([SiH3])c1 + ClCl (chlorine) -> COC(=O)c1cc([SiH3])ccc1Cl + Cl (hydrogen chloride) | chlorination of the aromatic ring | -24.1 | -23.6 |
| COC(=O)c1cccc([SiH3])c1 + O[N+](=O)[O-] (nitric acid) -> COC(=O)c1cccc([SiH3])c1[N+](=O)[O-] + O (water) | nitration of the aromatic ring with nitric acid | -25.4 | -22.7 |
| CCC1CC(CN)CO1 + ClCl (chlorine) -> NCC1COC(CCCl)C1 + Cl (hydrogen chloride) | chlorination of a saturated carbon | -28.9 | -28.8 |
| CCC1CC(CN)CO1 + ClCl (chlorine) -> CCC1CC(C(N)Cl)CO1 + Cl (hydrogen chloride) | chlorination of a saturated carbon | -36.8 | -36.1 |
| CCC1CC(CN)CO1 + C (methane) -> CCC1CC(C)CO1 + CN (methylamine) | exchange of groups with methane | 4.8 | 1.9 |
| CCC1CC(CN)CO1 + C (methane) -> CC (ethane) + CC1CC(CN)CO1 | exchange of groups with methane | 2.4 | 1.1 |
| ClCN=CCc1ccccc1 + [H][H] (hydrogen) -> ClCNCCc1ccccc1 | hydrogenation of the C=N bond | -27.0 | -18.0 |
| ClCN=CCc1ccccc1 + O[N+](=O)[O-] (nitric acid) -> O=[N+]([O-])c1cccc(CC=NCCl)c1 + O (water) | nitration of the aromatic ring with nitric acid | -30.4 | -28.7 |
| ClCN=CCc1ccccc1 + ClCl (chlorine) -> ClC(Cl)N=CCc1ccccc1 + Cl (hydrogen chloride) | chlorination of a saturated carbon | -28.4 | -27.4 |
| ClCN=CCc1ccccc1 + ClCl (chlorine) -> ClCN=CCc1ccccc1Cl + Cl (hydrogen chloride) | chlorination of the aromatic ring | -29.7 | -28.8 |
| ClCN=CCc1ccccc1 + O[N+](=O)[O-] (nitric acid) -> O=[N+]([O-])c1ccc(CC=NCCl)cc1 + O (water) | nitration of the aromatic ring with nitric acid | -30.3 | -28.9 |
| ClCN=CCc1ccccc1 + C (methane) -> CC=NCCl + Cc1ccccc1 (toluene) | exchange of groups with methane | 2.3 | -0.9 |
| ClCN=CCc1ccccc1 + ClCl (chlorine) -> ClCN=CCc1cccc(Cl)c1 + Cl (hydrogen chloride) | chlorination of the aromatic ring | -29.4 | -28.7 |
| ClCN=CCc1ccccc1 + ClCl (chlorine) -> ClCN=CC(Cl)c1ccccc1 + Cl (hydrogen chloride) | chlorination of a saturated carbon | -27.4 | -26.8 |
| FC=CC=Nc1cccs1 + O[N+](=O)[O-] (nitric acid) -> O=[N+]([O-])c1ccc(N=CC=CF)s1 + O (water) | nitration of the aromatic ring with nitric acid | -25.4 | -23.7 |
| FC=CC=Nc1cccs1 + O[N+](=O)[O-] (nitric acid) -> O=[N+]([O-])c1ccsc1N=CC=CF + O (water) | nitration of the aromatic ring with nitric acid | -24.4 | -22.7 |
| FC=CC=Nc1cccs1 + Cl (hydrogen chloride) -> FC(Cl)CC=Nc1cccs1 | addition of hydrogen chloride to the C=C bond | -10.7 | 0.2 |
| FC=CC=Nc1cccs1 + ClCl (chlorine) -> FC=CC=Nc1cc(Cl)cs1 + Cl (hydrogen chloride) | chlorination of the aromatic ring | -27.4 | -26.9 |
| FC=CC=Nc1cccs1 + ClCl (chlorine) -> FC=CC=Nc1sccc1Cl + Cl (hydrogen chloride) | chlorination of the aromatic ring | -25.2 | -24.4 |
| FC=CC=Nc1cccs1 + C (methane) -> C=Nc1cccs1 + CC=CF | exchange of groups with methane | 12.4 | 10.3 |
| FC=CC=Nc1cccs1 + Br (hydrogen bromide) -> FC(Br)CC=Nc1cccs1 | addition of hydrogen bromide to the C=C bond | -12.8 | -1.8 |
| FC=CC=Nc1cccs1 + O (water) -> OC(F)CC=Nc1cccs1 | addition of water to the C=C bond | -17.5 | -5.7 |